Geometry, calculated (gas phase, Å, at the energy minimum)

20
C4H8N4O2S2
C -0.066 -0.572 -1.141
H -2.184 -1.320 -2.785
S -0.631 1.071 -1.392
H -1.072 -2.171 -3.875
C -0.036 1.486 0.193
O 0.983 1.562 2.956
C 0.510 0.370 0.755
H -0.986 -0.423 -3.736
H -0.502 -0.614 3.309
H 0.188 2.868 1.605
N 0.473 -0.799 0.012
S 1.267 0.309 2.323
H 0.018 -2.428 -1.819
C -1.165 -1.343 -3.180
N 0.475 -0.835 3.177
N -0.160 -1.492 -2.147
H -0.066 3.500 0.070
N -0.264 2.748 0.709
O 2.600 -0.163 2.179
H 0.619 -1.756 2.787
SMILES: CNc1nc(S(N)(=O)=O)c(N)s1

22
C7H12O3
O -4.097 -1.261 -0.790
H 2.627 1.544 -0.212
H 1.331 0.486 1.956
H 0.215 2.027 0.304
H -3.903 0.436 0.364
H 1.007 -1.236 1.682
O -1.755 -0.353 -1.694
C -0.045 1.158 -0.297
H 0.722 -0.783 -0.760
H -3.107 -1.004 0.997
H 3.131 -1.422 0.366
C 1.000 0.085 -0.163
C 1.448 -0.339 1.253
C 2.463 0.493 -0.453
H -0.182 1.455 -1.336
H 3.696 -0.070 1.363
C -3.348 -0.461 0.081
O -1.316 0.724 0.238
H -3.586 -1.315 -1.607
C -2.055 -0.033 -0.569
H 2.861 0.288 -1.443
C 2.894 -0.419 0.717
SMILES: O=C(CO)OCC1CCC1